## Conformers (computed, isolated molecules, atoms numbered as in the SMILES, hydrogens last, ±0.4 kJ/mol)

### NC(=O)[C@H]1C[N@@]1Br

conformer	shape	ΔE (kJ/mol)
1	H8-N1-C2-O3 -165°; N1-C2-C4-C5 -174°	0.0
2	H8-N1-C2-O3 171°; N1-C2-C4-C5 17°	11.4

12
NC(=O)[C@H]1C[N@@]1Br conformer 1, 0.0 kJ/mol
N -0.793 0.368 -1.843
C -0.560 -0.366 -0.722
O -0.678 -1.572 -0.677
C -0.170 0.464 0.472
C 0.239 -0.249 1.695
N 1.247 0.494 0.926
Br 2.437 -0.608 -0.062
H -0.466 1.314 -1.900
H -0.918 -0.140 -2.701
H -0.622 1.446 0.531
H 0.242 -1.327 1.613
H 0.042 0.176 2.668

12
NC(=O)[C@H]1C[N@@]1Br conformer 2, 11.4 kJ/mol
N 1.438 -0.936 0.220
C 0.969 -0.080 -0.722
O 1.675 0.427 -1.567
C -0.513 0.190 -0.733
C -1.442 -0.096 0.381
N -1.100 1.302 0.060
Br 0.085 2.073 1.328
H 0.868 -1.232 0.987
H 2.436 -1.009 0.311
H -0.899 0.205 -1.743
H -1.048 -0.492 1.307
H -2.470 -0.351 0.170

### NC(=O)[C@H]1C[N@]1Cc1ccccc1

conformer	shape	ΔE (kJ/mol)
1	H14-N1-C2-O3 167°; N1-C2-C4-C5 -60°; C5-N6-C7-C8 -153°; N6-C7-C8-C9 -69°	0.0
2	H14-N1-C2-O3 6°; N1-C2-C4-C5 -58°; C5-N6-C7-C8 85°; N6-C7-C8-C9 -116°	0.8
3	H14-N1-C2-O3 169°; N1-C2-C4-C5 -57°; C5-N6-C7-C8 -34°; N6-C7-C8-C9 -90°	3.8